**Calculated bond lengths and angles (gas phase, atoms numbered as in the SMILES, hydrogens last)**

COC(=O)C#CCC1CC1:

bond: length (Å)
C1-O2: 1.433
O2-C3: 1.340
C3=O4: 1.204
C3-C5: 1.445
C5#C6: 1.207
C6-C7: 1.459
C7-C8: 1.516
C8-C9: 1.499
C9-C10: 1.506
C10-C8: 1.499

angle: value (degrees)
C1-O2-C3: 113.9
O2-C3-O4: 124.3
O2-C3-C5: 111.1
O4-C3-C5: 124.6
C3-C5-C6: 177.4
C5-C6-C7: 179.2
C6-C7-C8: 113.8
C7-C8-C9: 121.0
C7-C8-C10: 121.0
C9-C8-C10: 60.3
C8-C9-C10: 59.8
C9-C10-C8: 59.8

COC(=O)C#CCCC(C)=O:

bond: length (Å)
C1-O2: 1.433
O2-C3: 1.339
C3=O4: 1.205
C3-C5: 1.445
C5#C6: 1.207
C6-C7: 1.458
C7-C8: 1.524
C8-C9: 1.513
C9-C10: 1.506
C9=O11: 1.211

angle: value (degrees)
C1-O2-C3: 114.0
O2-C3-O4: 124.4
O2-C3-C5: 111.2
O4-C3-C5: 124.5
C3-C5-C6: 178.2
C5-C6-C7: 178.8
C6-C7-C8: 111.9
C7-C8-C9: 112.2
C8-C9-C10: 116.4
C8-C9-O11: 121.5
C10-C9-O11: 122.1

COC(=O)C#CCCN:

bond: length (Å)
C1-O2: 1.433
O2-C3: 1.339
C3=O4: 1.205
C3-C5: 1.445
C5#C6: 1.207
C6-C7: 1.460
C7-C8: 1.526
C8-N9: 1.457

angle: value (degrees)
C1-O2-C3: 113.9
O2-C3-O4: 124.4
O2-C3-C5: 111.4
O4-C3-C5: 124.2
C3-C5-C6: 177.3
C5-C6-C7: 177.2
C6-C7-C8: 111.5
C7-C8-N9: 109.6

COC(=O)C#CCNC(C)=O:

bond: length (Å)
C1-O2: 1.435
O2-C3: 1.336
C3=O4: 1.204
C3-C5: 1.447
C5#C6: 1.206
C6-C7: 1.457
C7-N8: 1.450
N8-C9: 1.358
C9-C10: 1.507
C9=O11: 1.218

angle: value (degrees)
C1-O2-C3: 114.0
O2-C3-O4: 124.8
O2-C3-C5: 111.3
O4-C3-C5: 123.9
C3-C5-C6: 177.0
C5-C6-C7: 178.1
C6-C7-N8: 110.1
C7-N8-C9: 119.5
N8-C9-C10: 116.0
N8-C9-O11: 121.2
C10-C9-O11: 122.8

COC(=O)C#CCc1ccc(Cl)cc1:

bond: length (Å)
C1-O2: 1.434
O2-C3: 1.338
C3=O4: 1.204
C3-C5: 1.446
C5#C6: 1.206
C6-C7: 1.457
C7-C8: 1.515
C8:C9: 1.390
C9:C10: 1.392
C10:C11: 1.386
C11-Cl12: 1.731
C11:C13: 1.389
C13:C14: 1.388
C14:C8: 1.395

angle: value (degrees)
C1-O2-C3: 114.0
O2-C3-O4: 124.5
O2-C3-C5: 111.4
O4-C3-C5: 124.1
C3-C5-C6: 176.8
C5-C6-C7: 179.1
C6-C7-C8: 114.3
C7-C8-C9: 122.4
C7-C8-C14: 118.7
C9-C8-C14: 119.0
C8-C9-C10: 120.7
C9-C10-C11: 119.3
C10-C11-Cl12: 119.6
C10-C11-C13: 121.0

COC(=O)C#CCc1ccc([N+](=O)[O-])cc1:

bond: length (Å)
C1-O2: 1.435
O2-C3: 1.336
C3=O4: 1.204
C3-C5: 1.447
C5#C6: 1.206
C6-C7: 1.457
C7-C8: 1.515
C8:C9: 1.391
C9:C10: 1.391
C10:C11: 1.383
C11-N12: 1.468
N12=O13: 1.222
N12-O14: 1.222
C11:C15: 1.387
C15:C16: 1.385
C16:C8: 1.397

angle: value (degrees)
C1-O2-C3: 113.9
O2-C3-O4: 124.7
O2-C3-C5: 111.5
O4-C3-C5: 123.8
C3-C5-C6: 175.9
C5-C6-C7: 178.8
C6-C7-C8: 114.5
C7-C8-C9: 122.3
C7-C8-C16: 118.3
C9-C8-C16: 119.4
C8-C9-C10: 120.5
C9-C10-C11: 118.7
C10-C11-N12: 119.0
C10-C11-C15: 122.2